Conformers (calculated, isolated molecules, atoms numbered as in the SMILES, hydrogens last, machine-learned potential, ±0.4 kJ/mol)

CC(=O)ONCCC#N

| conformer | shape | ΔE (kJ/mol) |
| --- | --- | --- |
| 1 | C1-C2-O4-N5 180°; C2-O4-N5-C6 -105°; O4-N5-C6-C7 64°; N5-C6-C7-C8 -75°; hydrogen bond N5-H···O3 2.02 Å | 0.00 |
| 2 | C1-C2-O4-N5 -175°; C2-O4-N5-C6 84°; O4-N5-C6-C7 63°; N5-C6-C7-C8 -81° | 0.94 |
| 3 | C1-C2-O4-N5 179°; C2-O4-N5-C6 -97°; O4-N5-C6-C7 -73°; N5-C6-C7-C8 -179°; hydrogen bond N5-H···O3 2.04 Å | 1.71 |
| 4 | C1-C2-O4-N5 178°; C2-O4-N5-C6 110°; O4-N5-C6-C7 -61°; N5-C6-C7-C8 -180°; hydrogen bond N5-H···O3 2.02 Å | 4.52 |
| 5 | C1-C2-O4-N5 -179°; C2-O4-N5-C6 -97°; O4-N5-C6-C7 -72°; N5-C6-C7-C8 -64°; hydrogen bond N5-H···O3 2.05 Å | 5.28 |

c1cnc2cc(COc3cccc4scnc34)ccc2c1

| conformer | shape | ΔE (kJ/mol) |
| --- | --- | --- |
| 1 | C5-C6-C7-O8 128°; C6-C7-O8-C9 -53°; C7-O8-C9-C10 141° | 0.00 |
| 2 | C5-C6-C7-O8 -130°; C6-C7-O8-C9 52°; C7-O8-C9-C10 -143° | 0.11 |
| 3 | C5-C6-C7-O8 -30°; C6-C7-O8-C9 -58°; C7-O8-C9-C10 157° | 3.73 |
| 4 | C5-C6-C7-O8 61°; C6-C7-O8-C9 53°; C7-O8-C9-C10 -135° | 3.85 |
| 5 | C5-C6-C7-O8 115°; C6-C7-O8-C9 156°; C7-O8-C9-C10 119° | 6.07 |

C[Si](C)(C)[C@@H](C(F)F)n1nnnc1CN

| conformer | shape | ΔE (kJ/mol) |
| --- | --- | --- |
| 1 | C1-Si2-C5-C6 -40°; Si2-C5-C6-F7 -170°; Si2-C5-N9-N10 -50°; N12-C13-C14-N15 118°; C13-C14-N15-H29 175° | 0.00 |
| 2 | C1-Si2-C5-C6 -178°; Si2-C5-C6-F7 67°; Si2-C5-N9-N10 -37°; N12-C13-C14-N15 118°; C13-C14-N15-H29 175° | 6.59 |
| 3 | C1-Si2-C5-C6 -161°; Si2-C5-C6-F7 -171°; Si2-C5-N9-N10 -47°; N12-C13-C14-N15 1°; C13-C14-N15-H29 -60° | 7.72 |
| 4 | C1-Si2-C5-C6 -49°; Si2-C5-C6-F7 -56°; Si2-C5-N9-N10 -42°; N12-C13-C14-N15 -114°; C13-C14-N15-H29 68° | 9.60 |

CO[C@@]1(Cn2cncn2)S[C@@H]1C(C)=O

| conformer | shape | ΔE (kJ/mol) |
| --- | --- | --- |
| 1 | C1-O2-C3-C4 -70°; O2-C3-C4-N5 -53°; C3-C4-N5-C6 117°; S10-C11-C12-C13 156° | 0.00 |
| 2 | C1-O2-C3-C4 -62°; O2-C3-C4-N5 -52°; C3-C4-N5-C6 -87°; S10-C11-C12-C13 88° | 0.11 |
| 3 | C1-O2-C3-C4 91°; O2-C3-C4-N5 -60°; C3-C4-N5-C6 110°; S10-C11-C12-C13 160° | 11.23 |

CC(C)(C/C=N\O)[C@@H]1CC[C@@H]1CCc1c[nH]nn1

| conformer | shape | ΔE (kJ/mol) |
| --- | --- | --- |
| 1 | C1-C2-C4-C5 36°; C2-C4-C5-N6 100°; C5-N6-O7-H28 -157°; C1-C2-C8-C9 54°; C10-C11-C12-C13 70°; hydrogen bond O7-H···N18 1.99 Å | 0.00 |
| 2 | C1-C2-C4-C5 177°; C2-C4-C5-N6 101°; C5-N6-O7-H28 178°; C1-C2-C8-C9 48°; C10-C11-C12-C13 76° | 5.10 |
| 3 | C1-C2-C4-C5 -70°; C2-C4-C5-N6 103°; C5-N6-O7-H28 178°; C1-C2-C8-C9 -72°; C10-C11-C12-C13 70° | 8.70 |
| 4 | C1-C2-C4-C5 63°; C2-C4-C5-N6 100°; C5-N6-O7-H28 179°; C1-C2-C8-C9 -70°; C10-C11-C12-C13 61° | 9.05 |
| 5 | C1-C2-C4-C5 172°; C2-C4-C5-N6 105°; C5-N6-O7-H28 178°; C1-C2-C8-C9 48°; C10-C11-C12-C13 61° | 9.32 |

CC(C)(C/C=N\O)[C@@H]1CC[C@H]1CCc1c[nH]nn1

| conformer | shape | ΔE (kJ/mol) |
| --- | --- | --- |
| 1 | C1-C2-C4-C5 -164°; C2-C4-C5-N6 -123°; C5-N6-O7-H28 165°; C1-C2-C8-C9 -54°; C10-C11-C12-C13 -68°; hydrogen bond O7-H···N17 2.22 Å | 0.00 |
| 2 | C1-C2-C4-C5 -180°; C2-C4-C5-N6 -105°; C5-N6-O7-H28 -178°; C1-C2-C8-C9 163°; C10-C11-C12-C13 -70° | 13.17 |
| 3 | C1-C2-C4-C5 -64°; C2-C4-C5-N6 102°; C5-N6-O7-H28 176°; C1-C2-C8-C9 53°; C10-C11-C12-C13 -67° | 13.86 |
| 4 | C1-C2-C4-C5 -63°; C2-C4-C5-N6 -104°; C5-N6-O7-H28 -179°; C1-C2-C8-C9 -68°; C10-C11-C12-C13 -76° | 15.92 |
| 5 | C1-C2-C4-C5 -179°; C2-C4-C5-N6 -105°; C5-N6-O7-H28 -178°; C1-C2-C8-C9 164°; C10-C11-C12-C13 -81° | 17.59 |